**Calculated conformers (isolated molecules, atoms numbered as in the SMILES, hydrogens last, machine-learned potential, ±0.1 kcal/mol)**

C[C@H]([P@@](C)CS(C)(=O)=O)[P@](C)c1ccc(CN)c(S(=O)(=O)CCl)n1

conformer: shape | relative energy (kcal/mol)
1: C1-C2-P3-C4 62°; C2-P3-C5-S6 -63°; P3-C5-S6-C7 -83°; C1-C2-P10-C11 39°; C2-P10-C12-C13 137° | 0.00
2: C1-C2-P3-C4 58°; C2-P3-C5-S6 171°; P3-C5-S6-C7 -67°; C1-C2-P10-C11 42°; C2-P10-C12-C13 -76° | 0.09
3: C1-C2-P3-C4 78°; C2-P3-C5-S6 177°; P3-C5-S6-C7 -63°; C1-C2-P10-C11 -50°; C2-P10-C12-C13 -140° | 0.25
4: C1-C2-P3-C4 77°; C2-P3-C5-S6 104°; P3-C5-S6-C7 70°; C1-C2-P10-C11 -62°; C2-P10-C12-C13 -145°; hydrogen bond N17-H···O21 2.26 Å | 0.43
5: C1-C2-P3-C4 -9°; C2-P3-C5-S6 -55°; P3-C5-S6-C7 174°; C1-C2-P10-C11 -58°; C2-P10-C12-C13 163° | 2.44

C[C@@H]([P@@](C)CS(C)(=O)=O)[P@](C)c1ccc(CN)c(S(=O)(=O)CCl)n1

1: C1-C2-P3-C4 93°; C2-P3-C5-S6 72°; P3-C5-S6-C7 54°; C1-C2-P10-C11 166°; C2-P10-C12-C13 -132° | 0.00
2: C1-C2-P3-C4 -60°; C2-P3-C5-S6 170°; P3-C5-S6-C7 -66°; C1-C2-P10-C11 160°; C2-P10-C12-C13 -130° | 0.67
3: C1-C2-P3-C4 -160°; C2-P3-C5-S6 -57°; P3-C5-S6-C7 -91°; C1-C2-P10-C11 -85°; C2-P10-C12-C13 -62° | 2.95
4: C1-C2-P3-C4 -144°; C2-P3-C5-S6 173°; P3-C5-S6-C7 172°; C1-C2-P10-C11 175°; C2-P10-C12-C13 -131° | 3.26
5: C1-C2-P3-C4 75°; C2-P3-C5-S6 -99°; P3-C5-S6-C7 175°; C1-C2-P10-C11 -84°; C2-P10-C12-C13 150° | 3.72